# Conformers (calculated, isolated molecules, atoms numbered as in the SMILES, hydrogens last, ±0.1 kcal/mol)

## O=C(N[C@@H]1CCCC[C@H]1/C=N/O)c1ccnnn1

{"conformer": "1", "shape": "O1-C2-N3-C4 6°; C2-N3-C4-C5 -146°; C8-C9-C10-N11 -123°; C10-N11-O12-H31 -179°; O1-C2-C13-C14 -1°; N3 on C4 equatorial; C10 on C9 equatorial", "relative_energy_kcal_per_mol": 0.00}
{"conformer": "2", "shape": "O1-C2-N3-C4 -6°; C2-N3-C4-C5 65°; C8-C9-C10-N11 113°; C10-N11-O12-H31 -177°; O1-C2-C13-C14 -3°; N3 on C4 equatorial; C10 on C9 equatorial", "relative_energy_kcal_per_mol": 1.26}
{"conformer": "3", "shape": "O1-C2-N3-C4 -2°; C2-N3-C4-C5 -130°; C8-C9-C10-N11 0°; C10-N11-O12-H31 -179°; O1-C2-C13-C14 0°; N3 on C4 equatorial; C10 on C9 equatorial", "relative_energy_kcal_per_mol": 1.67}
{"conformer": "4", "shape": "O1-C2-N3-C4 -1°; C2-N3-C4-C5 -161°; C8-C9-C10-N11 127°; C10-N11-O12-H31 -179°; O1-C2-C13-C14 2°; N3 on C4 axial; C10 on C9 axial", "relative_energy_kcal_per_mol": 1.99}

## O=C(N[C@@H]1CCCC[C@H]2CCCCN[C@H]2C1)c1cnc[nH]1

{"conformer": "1", "shape": "O1-C2-N3-C4 3°; C2-N3-C4-C5 -138°; O1-C2-C17-C18 177°; hydrogen bond N14-H···O1 2.26 Å", "relative_energy_kcal_per_mol": 0.00}
{"conformer": "2", "shape": "O1-C2-N3-C4 1°; C2-N3-C4-C5 -75°; O1-C2-C17-C18 -180°", "relative_energy_kcal_per_mol": 1.53}
{"conformer": "3", "shape": "O1-C2-N3-C4 0°; C2-N3-C4-C5 -161°; O1-C2-C17-C18 -180°", "relative_energy_kcal_per_mol": 2.03}
{"conformer": "4", "shape": "O1-C2-N3-C4 7°; C2-N3-C4-C5 -153°; O1-C2-C17-C18 180°", "relative_energy_kcal_per_mol": 2.35}

## O=C(N[C@@H]1CCCC[C@@H]2OCOC[C@@H]21)[C@H]1SCCc2ccccc21

{"conformer": "1", "shape": "O1-C2-N3-C4 4°; C2-N3-C4-C5 -77°; O1-C2-C15-S16 141°; hydrogen bond N3-H···O10 2.27 Å", "relative_energy_kcal_per_mol": 0.00}
{"conformer": "2", "shape": "O1-C2-N3-C4 7°; C2-N3-C4-C5 -157°; O1-C2-C15-S16 -160°; C8 on C9 axial; C4 on C14 equatorial", "relative_energy_kcal_per_mol": 1.04}
{"conformer": "3", "shape": "O1-C2-N3-C4 5°; C2-N3-C4-C5 -155°; O1-C2-C15-S16 144°; C8 on C9 equatorial; C4 on C14 axial", "relative_energy_kcal_per_mol": 1.61}
{"conformer": "4", "shape": "O1-C2-N3-C4 3°; C2-N3-C4-C5 -152°; O1-C2-C15-S16 -166°", "relative_energy_kcal_per_mol": 4.04}
{"conformer": "5", "shape": "O1-C2-N3-C4 10°; C2-N3-C4-C5 -158°; O1-C2-C15-S16 136°", "relative_energy_kcal_per_mol": 4.46}

## O=C(N[C@@H]1CCCC[C@@H]2OCOC[C@H]21)[C@H]1SCCc2ccccc21

{"conformer": "1", "shape": "O1-C2-N3-C4 -1°; C2-N3-C4-C5 -134°; O1-C2-C15-S16 141°; C8 on C9 equatorial; C4 on C14 equatorial", "relative_energy_kcal_per_mol": 0.00}
{"conformer": "2", "shape": "O1-C2-N3-C4 2°; C2-N3-C4-C5 -128°; O1-C2-C15-S16 -176°; C8 on C9 equatorial; C4 on C14 equatorial", "relative_energy_kcal_per_mol": 0.21}
{"conformer": "3", "shape": "O1-C2-N3-C4 -1°; C2-N3-C4-C5 -86°; O1-C2-C15-S16 143°; C8 on C9 equatorial; C4 on C14 equatorial", "relative_energy_kcal_per_mol": 2.54}
{"conformer": "4", "shape": "O1-C2-N3-C4 2°; C2-N3-C4-C5 -81°; O1-C2-C15-S16 138°", "relative_energy_kcal_per_mol": 5.06}